Reaction thermochemistry (computed, gas phase, 298.15 K, from a machine-learned potential, ±3 kJ/mol)

| reaction | reaction enthalpy (kJ/mol) | ΔG (kJ/mol) | log10 K |
| --- | --- | --- | --- |
| CC(=O)CC(C)C=O + O ⇌ CC(=O)CC(C)C(O)O | -34.5 | 15.3 | -2.7 |
| CC(=O)CC(C)C=O + C ⇌ CC(C)=O + CC(C)C=O | 15.6 | 4.7 | -0.8 |
| CC(=O)CC(C)C=O + NO ⇌ CC(CC(C)C=O)=NO + O | -40.5 | -31.7 | 5.6 |
| CC(=O)CC(C)C=O + CN ⇌ CN=C(C)CC(C)C=O + O | 0.1 | 2.9 | -0.5 |
| CC(=O)CC(C)C=O + [H][H] ⇌ CC(O)CC(C)C=O | -53.4 | -13.4 | 2.4 |
| CC(=O)CC(C)C=O + C#N ⇌ CC(C=O)CC(C)(O)C#N | -39.5 | 10.7 | -1.9 |
| CC(=O)CC(C)C=O + NO ⇌ CC(=O)CC(C)C=NO + O | -51.0 | -44.8 | 7.8 |
| CC(=O)CC(C)C=O + C#N ⇌ CC(=O)CC(C)C(O)C#N | -62.7 | -14.0 | 2.4 |
| COC(=O)C1=CC(=O)OC1=O + O ⇌ COC(=O)C1C(=O)OC(=O)C1O | -36.4 | 9.8 | -1.7 |
| COC(=O)C1=CC(=O)OC1=O + O ⇌ CO + O=C1C=C(C(=O)O)C(=O)O1 | 19.8 | 16.5 | -2.9 |
| COC(=O)C1=CC(=O)OC1=O + Cl ⇌ COC(=O)C1C(=O)OC(=O)C1Cl | -36.1 | 8.5 | -1.5 |
| COC(=O)C1=CC(=O)OC1=O + BrBr ⇌ COC(=O)C1(Br)C(=O)OC(=O)C1Br | -60.7 | -12.0 | 2.1 |
| COC(=O)C1=CC(=O)OC1=O + [H][H] ⇌ COC(=O)C1CC(=O)OC1=O | -127.3 | -91.5 | 16.0 |
| COC(=O)C1=CC(=O)OC1=O + Cl ⇌ COC(=O)C1(Cl)CC(=O)OC1=O | -32.3 | 12.8 | -2.2 |
| COC(=O)C1=CC(=O)OC1=O + C ⇌ CC1=CC(=O)OC1=O + COC=O | 0.2 | -9.5 | 1.7 |
| COC(=O)C1=CC(=O)OC1=O + O ⇌ COC(=O)C1(O)CC(=O)OC1=O | -47.8 | -0.6 | 0.1 |
| COc1cc(C#N)ccc1SC + ClCl ⇌ COc1cc(C#N)cc(Cl)c1SC + Cl | -102.9 | -102.2 | 17.9 |
| COc1cc(C#N)ccc1SC + C ⇌ C#N + COc1cc(C)ccc1SC | 44.2 | 38.3 | -6.7 |
| COc1cc(C#N)ccc1SC + ClCl ⇌ COc1cc(C#N)ccc1SCCl + Cl | -106.7 | -103.6 | 18.2 |
| COc1cc(C#N)ccc1SC + O[N+](=O)[O-] ⇌ COc1cc(C#N)cc([N+](=O)[O-])c1SC + O | -87.4 | -83.8 | 14.7 |
| COc1cc(C#N)ccc1SC + O ⇌ COc1cc(C(N)=O)ccc1SC | -69.3 | -23.0 | 4.0 |
| COc1cc(C#N)ccc1SC + OO ⇌ COc1cc(C#N)ccc1S(C)=O + O | -209.6 | -203.8 | 35.7 |
| COc1cc(C#N)ccc1SC + O[N+](=O)[O-] ⇌ COc1cc(C#N)c([N+](=O)[O-])cc1SC + O | -94.0 | -89.1 | 15.6 |
| COc1cc(C#N)ccc1SC + ClCl ⇌ COc1cc(C#N)c(Cl)cc1SC + Cl | -105.0 | -104.7 | 18.3 |
| CC(=O)OCCS + C ⇌ CCS + COC(C)=O | 21.4 | 12.3 | -2.2 |
| CC(=O)OCCS + O ⇌ CC(=O)O + OCCS | 11.6 | 7.8 | -1.4 |
| CC(=O)OCCS + ClCl ⇌ CC(=O)OC(Cl)CS + Cl | -128.1 | -124.9 | 21.9 |
| CC(=O)OCCS + ClCl ⇌ O=C(CCl)OCCS + Cl | -96.0 | -90.9 | 15.9 |
| OCCC(F)Cl + C ⇌ CCCO + FCCl | 38.3 | 28.9 | -5.1 |
| OCCC(F)Cl + ClCl ⇌ OC(Cl)CC(F)Cl + Cl | -138.7 | -136.2 | 23.9 |
| OCCC(F)Cl + C ⇌ CC(F)Cl + CCO | 11.6 | 3.1 | -0.5 |
| OCCC(F)Cl + ClCl ⇌ OCC(Cl)C(F)Cl + Cl | -116.5 | -112.5 | 19.7 |
| OCCC(F)Cl ⇌ C=CC(F)Cl + O | 47.0 | 0.5 | -0.1 |
| OCCC(F)Cl ⇌ O=CCC(F)Cl + [H][H] | 82.1 | 45.2 | -7.9 |
| OCCC(F)Cl + O ⇌ OCCC(O)F + Cl | -19.4 | -14.2 | 2.5 |
| OCCC(F)Cl ⇌ OCC=CF + Cl | 74.0 | 29.1 | -5.1 |
| CCC1CCCC(C2CC2)N1 + [H][H] ⇌ CCCC1CCCC(CC)N1 | -143.4 | -111.5 | 19.5 |
| CCC1CCCC(C2CC2)N1 + ClCl ⇌ ClCCC1CCCC(C2CC2)N1 + Cl | -117.5 | -116.3 | 20.4 |
| CCC1CCCC(C2CC2)N1 + [H][H] ⇌ CCC1CCCC(C(C)C)N1 | -149.4 | -116.0 | 20.3 |
| CCC1CCCC(C2CC2)N1 + C ⇌ CC + CC1CCCC(C2CC2)N1 | 9.9 | 6.6 | -1.2 |
| CCC1CCCC(C2CC2)N1 + ClCl ⇌ CCC1CCCC(C2(Cl)CC2)N1 + Cl | -121.8 | -118.6 | 20.8 |